Computed conformers (gas phase, atoms numbered as in the SMILES, hydrogens last, from a machine-learned potential, ±0.004 eV)

**NN[C@@H]1N[C@@H]2CC[C@@H]2CC[C@@H]1S**

conformer: shape | relative energy (eV)
1: H13-N1-N2-C3 149°; N1-N2-C3-N4 179°; C10-C11-S12-H29 89° | 0.000
2: H13-N1-N2-C3 107°; N1-N2-C3-N4 -54°; C10-C11-S12-H29 114° | 0.037
3: H13-N1-N2-C3 -85°; N1-N2-C3-N4 -76°; C10-C11-S12-H29 -93° | 0.056
4: H13-N1-N2-C3 -140°; N1-N2-C3-N4 -56°; C10-C11-S12-H29 -60° | 0.076
5: H13-N1-N2-C3 81°; N1-N2-C3-N4 -171°; C10-C11-S12-H29 106° | 0.092

**NN[C@@H]1N[C@@H]2CC[C@@H]2CC[C@H]1S**

1: H13-N1-N2-C3 72°; N1-N2-C3-N4 -62°; C10-C11-S12-H29 162° | 0.000
2: H13-N1-N2-C3 105°; N1-N2-C3-N4 -58°; C10-C11-S12-H29 169° | 0.022
3: H13-N1-N2-C3 -73°; N1-N2-C3-N4 71°; C10-C11-S12-H29 59° | 0.076
4: H13-N1-N2-C3 34°; N1-N2-C3-N4 74°; C10-C11-S12-H29 -169° | 0.079
5: H13-N1-N2-C3 -151°; N1-N2-C3-N4 74°; C10-C11-S12-H29 -160° | 0.103

**NN[C@@H]1N[C@@H]2CC[C@H]2CC[C@@H]1S**

1: H13-N1-N2-C3 150°; N1-N2-C3-N4 179°; C10-C11-S12-H29 -92° | 0.000
2: H13-N1-N2-C3 -143°; N1-N2-C3-N4 -51°; C10-C11-S12-H29 -89° | 0.017
3: H13-N1-N2-C3 79°; N1-N2-C3-N4 -65°; C10-C11-S12-H29 -179° | 0.024
4: H13-N1-N2-C3 98°; N1-N2-C3-N4 -53°; C10-C11-S12-H29 85° | 0.054
5: H13-N1-N2-C3 90°; N1-N2-C3-N4 32°; C10-C11-S12-H29 -76°; hydrogen bond N1-H···N4 2.18 Å | 0.132

**NN[C@@H]1N[C@@H]2CCCC[C@@]23CCC[C@@H]13**

1: H15-N1-N2-C3 90°; N1-N2-C3-N4 46°; N4 on C5 axial; C11 on C10 axial; C14 on C10 equatorial; hydrogen bond N1-H···N4 2.29 Å | 0.000
2: H15-N1-N2-C3 -24°; N1-N2-C3-N4 46° | 0.061
3: H15-N1-N2-C3 -33°; N1-N2-C3-N4 -75°; N4 on C5 axial; C11 on C10 axial; C14 on C10 equatorial | 0.068
4: H15-N1-N2-C3 86°; N1-N2-C3-N4 176°; N4 on C5 axial; C11 on C10 axial; C14 on C10 equatorial | 0.080

**NN[C@@H]1N[C@H]2CCCC[C@]23CCC[C@@H]13**

1: H15-N1-N2-C3 -82°; N1-N2-C3-N4 -53°; N4 on C5 axial; C11 on C10 axial; C14 on C10 equatorial | 0.000
2: H15-N1-N2-C3 78°; N1-N2-C3-N4 -61°; N4 on C5 axial; C11 on C10 axial; C14 on C10 equatorial | 0.000
3: H15-N1-N2-C3 87°; N1-N2-C3-N4 -175°; N4 on C5 axial; C11 on C10 axial; C14 on C10 equatorial | 0.105
4: H15-N1-N2-C3 -81°; N1-N2-C3-N4 -69°; N4 on C5 axial; C11 on C10 axial; C14 on C10 equatorial | 0.115
5: H15-N1-N2-C3 -86°; N1-N2-C3-N4 -173°; N4 on C5 axial; C11 on C10 axial; C14 on C10 equatorial | 0.137

**NN[C@@H]1N[C@@H]2CN[C@@H]2[C@H]1OC(F)(F)F**

1: H15-N1-N2-C3 -24°; N1-N2-C3-N4 46°; C8-C9-O10-C11 -92°; C9-O10-C11-F12 57° | 0.000
2: H15-N1-N2-C3 -39°; N1-N2-C3-N4 37°; C8-C9-O10-C11 -147°; C9-O10-C11-F12 64° | 0.019
3: H15-N1-N2-C3 -97°; N1-N2-C3-N4 51°; C8-C9-O10-C11 -93°; C9-O10-C11-F12 56° | 0.037
4: H15-N1-N2-C3 -78°; N1-N2-C3-N4 55°; C8-C9-O10-C11 -98°; C9-O10-C11-F12 176° | 0.040
5: H15-N1-N2-C3 27°; N1-N2-C3-N4 -59°; C8-C9-O10-C11 -93°; C9-O10-C11-F12 -64° | 0.054